Conformers (computed, isolated molecules, atoms numbered as in the SMILES, hydrogens last, ±0.1 kcal/mol):

O=C(O)N1CCCO[C@H](OCc2cccnc2)[C@H]2CC[C@@H]21:

conformer,shape,relative energy (kcal/mol)
1,O1-C2-O3-H22 -1°; O1-C2-N4-C5 1°; O8-C9-O10-C11 65°; C9-O10-C11-C12 69°; O10-C11-C12-C13 -133°,0.00
2,O1-C2-O3-H22 -1°; O1-C2-N4-C5 1°; O8-C9-O10-C11 63°; C9-O10-C11-C12 -89°; O10-C11-C12-C13 112°,0.12
3,O1-C2-O3-H22 -1°; O1-C2-N4-C5 -177°; O8-C9-O10-C11 67°; C9-O10-C11-C12 69°; O10-C11-C12-C13 -129°,0.35
4,O1-C2-O3-H22 -1°; O1-C2-N4-C5 -177°; O8-C9-O10-C11 61°; C9-O10-C11-C12 -92°; O10-C11-C12-C13 -63°,0.36
5,O1-C2-O3-H22 -1°; O1-C2-N4-C5 1°; O8-C9-O10-C11 64°; C9-O10-C11-C12 -179°; O10-C11-C12-C13 -41°,0.52

O=C(O)N1CCCO[C@H](OCc2cccnc2)[C@@H]2CC[C@@H]21:

conformer,shape,relative energy (kcal/mol)
1,O1-C2-O3-H22 1°; O1-C2-N4-C5 5°; O8-C9-O10-C11 63°; C9-O10-C11-C12 67°; O10-C11-C12-C13 -142°,0.00
2,O1-C2-O3-H22 2°; O1-C2-N4-C5 4°; O8-C9-O10-C11 64°; C9-O10-C11-C12 173°; O10-C11-C12-C13 -37°,0.36
3,O1-C2-O3-H22 2°; O1-C2-N4-C5 4°; O8-C9-O10-C11 64°; C9-O10-C11-C12 172°; O10-C11-C12-C13 164°,0.92
4,O1-C2-O3-H22 1°; O1-C2-N4-C5 -170°; O8-C9-O10-C11 148°; C9-O10-C11-C12 -70°; O10-C11-C12-C13 -65°,1.18
5,O1-C2-O3-H22 2°; O1-C2-N4-C5 1°; O8-C9-O10-C11 64°; C9-O10-C11-C12 177°; O10-C11-C12-C13 127°,2.27

O=C(O)N1CN[C@H]2CC[C@@H]2[C@H]1OC(F)(F)F:

conformer,shape,relative energy (kcal/mol)
1,O1-C2-O3-H17 1°; O1-C2-N4-C5 173°; C10-C11-O12-C13 -90°; C11-O12-C13-F14 -63°,0.00
2,O1-C2-O3-H17 2°; O1-C2-N4-C5 170°; C10-C11-O12-C13 86°; C11-O12-C13-F14 -167°,2.15
3,O1-C2-O3-H17 -1°; O1-C2-N4-C5 -7°; C10-C11-O12-C13 38°; C11-O12-C13-F14 49°,5.92

O=C(O)N1CO[C@H](O)C[C@@H](CSc2ncnc3ccccc23)C1:

conformer,shape,relative energy (kcal/mol)
1,O1-C2-O3-H24 -2°; O1-C2-N4-C5 -10°; O6-C7-O8-H28 62°; C9-C10-C11-S12 -66°; C10-C11-S12-C13 -77°,0.00
2,O1-C2-O3-H24 -1°; O1-C2-N4-C5 172°; O6-C7-O8-H28 -89°; C9-C10-C11-S12 66°; C10-C11-S12-C13 -99°,0.64
3,O1-C2-O3-H24 2°; O1-C2-N4-C5 2°; O6-C7-O8-H28 53°; C9-C10-C11-S12 -172°; C10-C11-S12-C13 77°,0.88
4,O1-C2-O3-H24 0°; O1-C2-N4-C5 -165°; O6-C7-O8-H28 49°; C9-C10-C11-S12 -63°; C10-C11-S12-C13 -77°,0.94
5,O1-C2-O3-H24 -2°; O1-C2-N4-C5 165°; O6-C7-O8-H28 64°; C9-C10-C11-S12 -170°; C10-C11-S12-C13 180°,1.02

O=C(O)N1CS[C@H]2[C@H]1NCCC[C@H]2[N+](=O)[O-]:

conformer,shape,relative energy (kcal/mol)
1,O1-C2-O3-H17 -1°; O1-C2-N4-C5 179°; C12-C13-N14-O15 54°,0.00
2,O1-C2-O3-H17 2°; O1-C2-N4-C5 -8°; C12-C13-N14-O15 54°,0.56
3,O1-C2-O3-H17 -1°; O1-C2-N4-C5 170°; C12-C13-N14-O15 -86°,2.21
4,O1-C2-O3-H17 0°; O1-C2-N4-C5 -12°; C12-C13-N14-O15 -126°,2.59
5,O1-C2-O3-H17 -176°; O1-C2-N4-C5 -15°; C12-C13-N14-O15 -89°; hydrogen bond O3-H···N9 1.73 Å,2.91

O=C(O)N1CS[C@H]2[C@@H]([N+](=O)[O-])CCCN[C@H]21:

conformer,shape,relative energy (kcal/mol)
1,O1-C2-O3-H17 1°; O1-C2-N4-C5 173°; C7-C8-N9-O10 -22°; hydrogen bond N15-H···O1 2.17 Å,0.00
2,O1-C2-O3-H17 1°; O1-C2-N4-C5 163°; C7-C8-N9-O10 -87°,0.64
3,O1-C2-O3-H17 -1°; O1-C2-N4-C5 -167°; C7-C8-N9-O10 -80°,0.68
4,O1-C2-O3-H17 2°; O1-C2-N4-C5 6°; C7-C8-N9-O10 -79°,1.43
5,O1-C2-O3-H17 0°; O1-C2-N4-C5 -15°; C7-C8-N9-O10 94°,1.99